Acidities of [N-]=[N+]=CCCCO (calculated, gas phase, 298.15 K, ±0.019 eV)

{"ion_formed": "[N-]=[N+]=CCCC[O-]", "atom": "O", "deprotonation_enthalpy_ev": 16.041}